# Calculated conformers (gas phase, atoms numbered as in the SMILES, hydrogens last, ±0.1 kcal/mol)

## FC(F)(F)OBCCl

{"conformer": "1", "shape": "F1-C2-O5-B6 61°; C2-O5-B6-C7 -176°; O5-B6-C7-Cl8 102°", "delta_e_kcal_per_mol": 0.00}
{"conformer": "2", "shape": "F1-C2-O5-B6 -179°; C2-O5-B6-C7 -180°; O5-B6-C7-Cl8 -1°", "delta_e_kcal_per_mol": 0.09}
{"conformer": "3", "shape": "F1-C2-O5-B6 60°; C2-O5-B6-C7 177°; O5-B6-C7-Cl8 153°", "delta_e_kcal_per_mol": 0.41}
{"conformer": "4", "shape": "F1-C2-O5-B6 -126°; C2-O5-B6-C7 -174°; O5-B6-C7-Cl8 102°", "delta_e_kcal_per_mol": 1.07}

## FC(F)(F)OCBCc1ccccc1

{"conformer": "1", "shape": "F1-C2-O5-C6 -59°; C2-O5-C6-B7 -178°; O5-C6-B7-C8 8°; C6-B7-C8-C9 90°; B7-C8-C9-C10 84°", "delta_e_kcal_per_mol": 0.00}
{"conformer": "2", "shape": "F1-C2-O5-C6 -60°; C2-O5-C6-B7 -180°; O5-C6-B7-C8 -179°; C6-B7-C8-C9 -5°; B7-C8-C9-C10 84°", "delta_e_kcal_per_mol": 1.72}
{"conformer": "3", "shape": "F1-C2-O5-C6 61°; C2-O5-C6-B7 -178°; O5-C6-B7-C8 -168°; C6-B7-C8-C9 96°; B7-C8-C9-C10 81°", "delta_e_kcal_per_mol": 1.99}
{"conformer": "4", "shape": "F1-C2-O5-C6 -62°; C2-O5-C6-B7 177°; O5-C6-B7-C8 -169°; C6-B7-C8-C9 94°; B7-C8-C9-C10 81°", "delta_e_kcal_per_mol": 2.02}
{"conformer": "5", "shape": "F1-C2-O5-C6 59°; C2-O5-C6-B7 -115°; O5-C6-B7-C8 4°; C6-B7-C8-C9 172°; B7-C8-C9-C10 87°", "delta_e_kcal_per_mol": 3.33}

## FC(F)(F)c1ccc(BCC2CCC2)cc1

{"conformer": "1", "shape": "F1-C2-C5-C6 -37°; C7-C8-B9-C10 0°; C8-B9-C10-C11 113°; B9-C10-C11-C12 -176°", "delta_e_kcal_per_mol": 0.00}
{"conformer": "2", "shape": "F1-C2-C5-C6 120°; C7-C8-B9-C10 -1°; C8-B9-C10-C11 165°; B9-C10-C11-C12 -70°", "delta_e_kcal_per_mol": 0.01}
{"conformer": "3", "shape": "F1-C2-C5-C6 37°; C7-C8-B9-C10 -179°; C8-B9-C10-C11 93°; B9-C10-C11-C12 65°", "delta_e_kcal_per_mol": 0.38}
{"conformer": "4", "shape": "F1-C2-C5-C6 -41°; C7-C8-B9-C10 1°; C8-B9-C10-C11 107°; B9-C10-C11-C12 66°", "delta_e_kcal_per_mol": 0.38}
{"conformer": "5", "shape": "F1-C2-C5-C6 -31°; C7-C8-B9-C10 0°; C8-B9-C10-C11 179°; B9-C10-C11-C12 -52°", "delta_e_kcal_per_mol": 1.84}

## FC(F)(F)c1ccc(BCc2ccncc2)cc1

{"conformer": "1", "shape": "F1-C2-C5-C6 -126°; C7-C8-B9-C10 -176°; C8-B9-C10-C11 101°; B9-C10-C11-C12 -83°", "delta_e_kcal_per_mol": 0.00}
{"conformer": "2", "shape": "F1-C2-C5-C6 17°; C7-C8-B9-C10 6°; C8-B9-C10-C11 101°; B9-C10-C11-C12 89°", "delta_e_kcal_per_mol": 0.00}
{"conformer": "3", "shape": "F1-C2-C5-C6 -48°; C7-C8-B9-C10 173°; C8-B9-C10-C11 -96°; B9-C10-C11-C12 91°", "delta_e_kcal_per_mol": 0.03}
{"conformer": "4", "shape": "F1-C2-C5-C6 -87°; C7-C8-B9-C10 173°; C8-B9-C10-C11 -98°; B9-C10-C11-C12 98°", "delta_e_kcal_per_mol": 0.09}
{"conformer": "5", "shape": "F1-C2-C5-C6 109°; C7-C8-B9-C10 -180°; C8-B9-C10-C11 -179°; B9-C10-C11-C12 91°", "delta_e_kcal_per_mol": 0.63}

## FC(F)(F)c1ccc(CB[SiH3])cc1

{"conformer": "1", "shape": "F1-C2-C5-C6 -163°; C7-C8-C9-B10 85°; C8-C9-B10-Si11 90°", "delta_e_kcal_per_mol": 0.00}
{"conformer": "2", "shape": "F1-C2-C5-C6 147°; C7-C8-C9-B10 92°; C8-C9-B10-Si11 -89°", "delta_e_kcal_per_mol": 0.01}
{"conformer": "3", "shape": "F1-C2-C5-C6 173°; C7-C8-C9-B10 84°; C8-C9-B10-Si11 90°", "delta_e_kcal_per_mol": 0.03}
{"conformer": "4", "shape": "F1-C2-C5-C6 -151°; C7-C8-C9-B10 -89°; C8-C9-B10-Si11 0°", "delta_e_kcal_per_mol": 1.33}
{"conformer": "5", "shape": "F1-C2-C5-C6 31°; C7-C8-C9-B10 89°; C8-C9-B10-Si11 -180°", "delta_e_kcal_per_mol": 2.09}

## FC(F)CBc1ccncc1

{"conformer": "1", "shape": "F1-C2-C4-B5 -65°; C2-C4-B5-C6 161°; C4-B5-C6-C7 178°", "delta_e_kcal_per_mol": 0.00}
{"conformer": "2", "shape": "F1-C2-C4-B5 69°; C2-C4-B5-C6 9°; C4-B5-C6-C7 -22°", "delta_e_kcal_per_mol": 1.63}
{"conformer": "3", "shape": "F1-C2-C4-B5 175°; C2-C4-B5-C6 68°; C4-B5-C6-C7 -170°", "delta_e_kcal_per_mol": 2.03}